**Conformers, computed (gas phase, atoms numbered as in the SMILES, hydrogens last, ±0.004 eV)**

C=C[C@@H](NC(C)=O)O/C=C\NC(C)=O:

| conformer | shape | relative energy (eV) |
| --- | --- | --- |
| 1 | C1-C2-C3-N4 115°; C2-C3-N4-C5 -139°; C3-N4-C5-C6 178°; C2-C3-O8-C9 171°; C3-O8-C9-C10 174° | 0.000 |
| 2 | C1-C2-C3-N4 115°; C2-C3-N4-C5 -141°; C3-N4-C5-C6 -178°; C2-C3-O8-C9 172°; C3-O8-C9-C10 173° | 0.006 |
| 3 | C1-C2-C3-N4 21°; C2-C3-N4-C5 -143°; C3-N4-C5-C6 -174°; C2-C3-O8-C9 170°; C3-O8-C9-C10 163° | 0.030 |
| 4 | C1-C2-C3-N4 16°; C2-C3-N4-C5 -108°; C3-N4-C5-C6 175°; C2-C3-O8-C9 162°; C3-O8-C9-C10 -4°; hydrogen bond N11-H···O7 1.93 Å | 0.062 |

CC(C)(C)C=C=CCC(N)=O:

| conformer | shape | relative energy (eV) |
| --- | --- | --- |
| 1 | C1-C2-C5-C6 -119°; C6-C7-C8-C9 111°; C7-C8-C9-N10 -28°; C8-C9-N10-H25 2° | 0.000 |
| 2 | C1-C2-C5-C6 -121°; C6-C7-C8-C9 111°; C7-C8-C9-N10 -27°; C8-C9-N10-H25 -1° | 0.019 |
| 3 | C1-C2-C5-C6 121°; C6-C7-C8-C9 -118°; C7-C8-C9-N10 96°; C8-C9-N10-H25 -169° | 0.056 |
| 4 | C1-C2-C5-C6 123°; C6-C7-C8-C9 -123°; C7-C8-C9-N10 117°; C8-C9-N10-H25 -173° | 0.062 |
| 5 | C1-C2-C5-C6 123°; C6-C7-C8-C9 -127°; C7-C8-C9-N10 124°; C8-C9-N10-H25 -175° | 0.063 |

CS(=O)(=O)[C@@H]1CCCC[C@@H]1NC(=O)[C@@H]1CCCS1:

| conformer | shape | relative energy (eV) |
| --- | --- | --- |
| 1 | C1-S2-C5-C6 -178°; C9-C10-N11-C12 137°; C10-N11-C12-O13 -14°; N11-C12-C14-C15 98°; S2 on C5 equatorial; N11 on C10 axial | 0.000 |
| 2 | C1-S2-C5-C6 170°; C9-C10-N11-C12 93°; C10-N11-C12-O13 -2°; N11-C12-C14-C15 101°; S2 on C5 equatorial; N11 on C10 axial | 0.056 |
| 3 | C1-S2-C5-C6 -141°; C9-C10-N11-C12 150°; C10-N11-C12-O13 7°; N11-C12-C14-C15 -166°; S2 on C5 axial; N11 on C10 equatorial | 0.086 |
| 4 | C1-S2-C5-C6 -70°; C9-C10-N11-C12 81°; C10-N11-C12-O13 4°; N11-C12-C14-C15 95°; S2 on C5 axial; N11 on C10 equatorial; hydrogen bond N11-H···O3 2.03 Å | 0.106 |
| 5 | C1-S2-C5-C6 -67°; C9-C10-N11-C12 69°; C10-N11-C12-O13 -5°; N11-C12-C14-C15 -161°; S2 on C5 equatorial; N11 on C10 axial; hydrogen bond N11-H···O3 2.15 Å | 0.107 |